Enthalpies of isomers (calculated, gas phase, 298.15 K)

C13H17FO2Si (±3 kJ/mol):

isomer                                      relative enthalpy (kJ/mol)
C[Si](C)(C)[C@@H]1COC(=O)[C@H]1c1ccc(F)cc1  0
C[Si](C)(C)C(=O)/C=C/[C@@H](O)c1ccc(F)cc1   132

C7H5F3 (±0.8 kJ/mol):

isomer                 relative enthalpy (kJ/mol)
C#CC(=C)/C=C/C(F)(F)F  0
C#CC(=C)/C=C\C(F)(F)F  28

C11H20O2 (±1 kJ/mol):

isomer                              relative enthalpy (kJ/mol)
CC(C)(C)[C@@H]1CCC(=O)[C@@H](CO)C1  11
CC(C)(C)[C@@H]1CCC(=O)[C@H](CO)C1   0

C6H9NO (±0.8 kJ/mol):

isomer            relative enthalpy (kJ/mol)
C/C=C\C=C/C(N)=O  15
C/C=C/C=C\C(N)=O  6
C/C=C/C=C/C(N)=O  0